(AgF)4 clusters by shape (from a machine-learned potential, ±0.017 eV), calculated:

shape,neighbours per atom,length × width × height (Å),energy above the lowest (eV)
cube,3.0,2.4 × 2.4 × 2.3,0.80
flat ring,2.0,4.4 × 4.4 × 0.0,0.00

Lowest (Å):
Ag (-0.00, 0.06, 1.12); F (-0.02, -1.73, 2.16); Ag (-0.02, -0.94, 4.07); F (-0.01, 0.08, 5.87); F (0.01, 1.97, 0.33); Ag (0.03, 3.00, 2.12); F (0.04, 3.78, 4.04); Ag (0.02, 1.99, 5.08)